## Geometry (calculated, isolated molecules, Å, at the energy minimum)

23
C7H15P
H 1.4532 -2.2238 0.5289
H 2.0173 -0.0327 -0.5350
H -1.7202 -1.9281 -0.3211
C 0.4262 1.8279 0.4000
H -2.3100 1.8383 -1.2068
H 2.7713 -1.4462 1.4039
C -1.1984 -1.7670 -1.2663
C 1.6495 1.2709 1.1571
C -2.4045 0.7534 -1.2390
C 1.7175 -1.3579 1.1367
P -0.7498 -0.0002 -1.5094
H 1.1331 -1.4010 2.0570
H 2.6012 1.7877 1.0474
H -0.6578 0.0064 0.9323
H -3.0622 0.4985 -2.0694
H -2.8592 0.4089 -0.3083
H 1.4309 1.1437 2.2184
H -0.2676 2.4676 0.9407
H -0.3006 -2.3836 -1.2859
C 1.4566 -0.0626 0.4029
H -1.8422 -2.0892 -2.0845
C -0.0095 0.3665 0.1252
H 0.7251 2.3225 -0.5249
SMILES: C[C@@H]1CC[C@H]1P(C)C

30
C14H14N2
C 2.5681 -1.3046 -0.1772
H -1.7383 -0.6063 2.1190
C 0.2925 2.3358 -0.2100
N 0.4563 2.6910 -2.5819
C -0.9444 1.7109 -0.3487
H -3.5419 0.6732 1.4110
H 3.3228 -0.8797 -0.8239
C -1.6327 1.1595 0.8434
C -0.7376 2.1045 -2.7013
H -1.8128 -2.2446 0.2091
C 0.6162 -2.3961 1.4639
H 0.7512 2.4452 0.7637
H 0.9387 -0.4709 -1.2978
C 0.9451 2.8014 -1.3426
C 0.2313 -1.6166 0.3722
N -2.9190 0.4798 0.6370
H -1.3594 -0.9671 -0.9056
H -0.1431 -2.8337 2.1012
H 3.9854 -2.2560 1.1261
H 2.2403 -3.2353 2.5844
C -1.2239 -1.3304 0.1115
C 1.9595 -2.6259 1.7367
H -1.5260 1.7619 1.7376
H -1.1284 2.0283 -3.7081
C -1.4719 1.6066 -1.6309
H -2.4375 1.1465 -1.7816
H 1.9108 3.2825 -1.2546
C 1.2225 -1.0758 -0.4459
C 2.9404 -2.0776 0.9165
C -1.7645 -0.3066 1.0770
SMILES: c1ccc(C[C@@H]2N[C@@H]2c2ccncc2)cc1

30
C14H14N2
H -4.8796 1.7038 0.5958
C 3.5197 -1.8698 -2.3064
N 3.1859 -3.1630 -2.3610
C -2.9417 2.6238 0.6792
H -0.4034 -0.5285 -0.4119
C 2.7311 -0.8859 -1.7257
N 0.9395 1.1680 -0.7409
H -4.0692 -0.4733 1.4510
H 4.4687 -1.6076 -2.7564
C 0.6424 -0.2545 -0.4894
C -2.0347 0.1788 1.6308
C -1.5982 2.4514 0.9981
C -1.1271 1.2273 1.4747
C 1.1708 0.6156 0.5916
H 2.2253 0.5008 0.8165
H 3.0391 0.1499 -1.7283
H -3.2892 3.5797 0.3140
H 0.2128 -2.9302 -0.7966
H -0.9091 3.2800 0.8894
H 0.7446 1.9702 2.1708
C 0.3312 1.0369 1.7823
H 1.7481 -4.5465 -1.8714
C 2.0133 -3.4984 -1.8179
C -3.3787 0.3475 1.3177
C -3.8349 1.5708 0.8378
H -1.6839 -0.7734 2.0083
C 1.1521 -2.5913 -1.2133
C 1.5135 -1.2486 -1.1571
H 0.4498 0.2864 2.5658
H 0.0620 1.6801 -0.7477
SMILES: c1ccc(C[C@@H]2N[C@H]2c2ccncc2)cc1

42
C13H22N4O2S
H -2.2813 -0.8476 -0.7216
C -2.7161 0.1109 1.6647
C -1.1926 -0.8614 -0.7665
H 0.1128 -0.3528 0.8900
H -0.2119 -4.8115 0.4392
O 0.7408 -2.7156 2.1544
H -2.7876 2.1929 2.1012
H -0.3085 2.4868 -1.2191
H -1.3200 -3.7680 -0.4872
H 1.9227 -0.9249 -0.9544
C -1.7335 -1.0564 1.7517
H 0.5551 -0.6503 -2.8405
C -0.8362 -3.9217 0.4734
C 0.6351 0.2171 -2.1824
C 4.5121 2.7540 -0.5053
C -0.6188 1.6681 -0.5682
H -2.7715 1.8815 -0.4375
H 0.1996 1.5625 0.1494
H -1.2316 -1.0423 2.7191
H 3.9686 -0.3739 0.1354
C 3.8376 0.6303 -0.2538
H 5.2415 3.5243 -0.3065
N 3.4766 3.1055 -1.2359
O 1.2637 -2.6201 -0.2659
C 2.7002 0.9555 -1.0405
H -1.5584 -3.9998 1.2791
N 2.5352 2.1889 -1.5122
H -3.3965 -0.0292 0.8216
N 4.7466 1.5283 0.0180
S 0.2885 -2.5965 0.7994
H -0.9267 -1.7013 -1.4118
H -1.4274 0.6369 -2.2479
H -2.3168 -1.9800 1.7140
C -0.7000 0.4259 -1.4563
C -1.8890 2.0877 0.1770
H -1.8490 3.1728 0.2833
C -2.1085 1.5141 1.5832
H -3.3405 0.0467 2.5572
H 0.8492 1.0914 -2.7940
N 1.7672 0.0089 -1.3030
C -0.6620 -1.0878 0.6571
H -1.1684 1.5502 2.1422
SMILES: CS(=O)(=O)[C@@H]1CCCCC[C@@H](CNc2cncnn2)C1

22
C8H9NO4
H 3.4248 1.4626 1.7562
H 0.9542 -3.2630 -1.7401
O 1.5697 -0.1274 -1.6693
C -3.9825 1.0253 0.4880
C 1.7322 -2.5284 -1.5543
C -1.8467 -0.0203 -0.0118
H -2.3828 -0.8885 -0.3784
O 2.0035 -0.6062 1.3628
H 2.4186 -2.4653 -2.3907
H -2.1335 1.9350 0.9061
H -4.5750 1.8414 0.8724
H 2.2738 -2.8245 -0.6560
C 1.7465 0.5471 1.0748
O 0.1119 2.1407 0.4055
O 0.0347 -1.2885 -0.5096
H -4.5090 0.1743 0.0764
H 2.2131 2.5250 1.0771
C -0.5056 -0.0949 -0.0608
C 0.4139 0.9661 0.4234
C -2.6436 1.0700 0.5104
N 2.5401 1.6046 1.3077
C 1.1418 -1.1852 -1.2897
SMILES: C=C/C=C(/OC(C)=O)C(=O)C(N)=O

26
C6H14O5S
O 0.1252 1.7968 -1.5432
H -0.6768 -3.6876 1.5637
C -0.5683 1.0527 -0.5917
H -1.9577 4.2116 0.8893
S -1.0266 2.1050 0.8091
H 1.0914 -2.1982 1.5343
C 1.2912 -2.3603 -0.6029
H 0.7031 -0.8309 -1.9970
O -2.0474 1.4275 1.5557
C 0.2808 -0.1001 -0.0378
O -0.4333 -3.3396 0.7053
H -0.9703 3.9911 -0.5908
H -0.6451 -1.6256 -1.1850
H 1.0586 1.7173 -1.2974
O 0.1990 2.4852 1.4727
C 0.9330 -2.9413 0.7477
H -0.1722 -0.4545 0.8922
H -1.5063 0.6928 -1.0149
O 1.5970 0.3867 0.1924
C -1.7122 3.5471 0.0643
H -2.6097 3.2663 -0.4792
H 1.5775 -3.7973 0.9619
C 0.3617 -1.2332 -1.0417
H 2.3181 -1.9984 -0.5588
H 1.2511 -3.1539 -1.3499
H 1.5380 1.0408 0.9019
SMILES: CS(=O)(=O)[C@@H](O)[C@H](O)CCCO